Bond lengths and angles of C=C/C=C(\CCO)C(=O)[C@H]1CO1, computed (gas phase, atoms numbered as in the SMILES, hydrogens last)

bond: length (Å)
C1=C2: 1.340
C2-C3: 1.449
C3=C4: 1.352
C4-C5: 1.505
C5-C6: 1.529
C6-O7: 1.411
C4-C8: 1.476
C8=O9: 1.221
C8-C10: 1.509
C10-C11: 1.457
C11-O12: 1.433
O12-C10: 1.434
C1-H13: 1.082
C1-H14: 1.080
C2-H15: 1.082
C3-H16: 1.085
C5-H17: 1.090
C5-H18: 1.091
C6-H19: 1.096
C6-H20: 1.091
O7-H21: 0.965
C10-H22: 1.083
C11-H23: 1.082
C11-H24: 1.080

angle: value (degrees)
C1-C2-C3: 122.0
C2-C3-C4: 125.9
C3-C4-C5: 124.2
C3-C4-C8: 118.0
C5-C4-C8: 117.5
C4-C5-C6: 114.1
C5-C6-O7: 113.6
C4-C8-O9: 121.3
C4-C8-C10: 118.7
O9-C8-C10: 119.9
C8-C10-C11: 119.0
C8-C10-O12: 113.7
C11-C10-O12: 59.4
C10-C11-O12: 59.5